Bond strengths, computed (gas phase, 298.15 K, machine-learned potential, ±0.4 kcal/mol):

C=CC(C)CCCO

bond  radicals formed                          bond dissociation enthalpy (kcal/mol)
C-H   [CH]=CC(C)CCCO + hydrogen atom, [H]      111.2
C-H   C=[C]C(C)CCCO + hydrogen atom, [H]       107.7
O-H   C=CC(C)CCC[O] + hydrogen atom, [H]       104.3
C-H   [CH2]C(C=C)CCCO + hydrogen atom, [H]     101.9
C-H   C=CC(C)[CH]CCO + hydrogen atom, [H]      99.1
C-H   C=CC(C)C[CH]CO + hydrogen atom, [H]      99.0
C-C   vinyl radical, [CH]=C + C[CH]CCCO        99.0
C-H   C=CC(C)CC[CH]O + hydrogen atom, [H]      94.6
C-O   [CH2]CCC(C)C=C + hydroxyl radical, [OH]  93.8
C-C   [CH2]C(C)C=C + [CH2]CO                   89.6
C-C   [CH2]CC(C)C=C + [CH2]O                   86.0
C-H   C=C[C](C)CCCO + hydrogen atom, [H]       83.2
C-C   C=C[CH]CCCO + methyl radical, [CH3]      73.9
C-C   C=C[CH]C + [CH2]CCO                      73.5

COCCN=C=S

bond  radicals formed                      bond dissociation enthalpy (kcal/mol)
C-H   [CH2]OCCN=C=S + hydrogen atom, [H]   97.1
C-H   CO[CH]CN=C=S + hydrogen atom, [H]    94.7
C-H   COC[CH]N=C=S + hydrogen atom, [H]    91.2
C-O   methoxy radical, C[O] + [CH2]CN=C=S  86.9
C-O   methyl radical, [CH3] + [O]CCN=C=S   85.1
C-C   [CH2]OC + [CH2]N=C=S                 77.8
C-N   [CH2]COC + [N]=C=S                   74.8